Computed effects of one substituent (isolated molecules, 298.15 K, ±0.6 kcal/mol)

**Hydrolysis of the C(=O)-O bond with O**

substituent	molecule	product	reaction enthalpy (kcal/mol)
methylsulfonyl	CS(=O)(=O)CNC(=O)OCC(N)=O	CS(=O)(=O)CNC(=O)O + NC(=O)CO	0.7
amino	NCNC(=O)OCC(N)=O	NC(=O)CO + NCNC(=O)O	0.8
hydroxymethyl	NC(=O)COC(=O)NCCO	NC(=O)CO + O=C(O)NCCO	1.0
mercapto	NC(=O)COC(=O)NCS	NC(=O)CO + O=C(O)NCS	1.1
methoxy	COCNC(=O)OCC(N)=O	COCNC(=O)O + NC(=O)CO	1.1
hydroxy	NC(=O)COC(=O)NCO	NC(=O)CO + O=C(O)NCO	1.2
fluoro	NC(=O)COC(=O)NCF	NC(=O)CO + O=C(O)NCF	1.3
trifluoromethyl	NC(=O)COC(=O)NCC(F)(F)F	NC(=O)CO + O=C(O)NCC(F)(F)F	1.3
chloro	NC(=O)COC(=O)NCCl	NC(=O)CO + O=C(O)NCCl	1.4
H	CNC(=O)OCC(N)=O	CNC(=O)O + NC(=O)CO	1.6
acetamido	CC(=O)NCNC(=O)OCC(N)=O	CC(=O)NCNC(=O)O + NC(=O)CO	1.6
ethyl	CCCNC(=O)OCC(N)=O	CCCNC(=O)O + NC(=O)CO	1.7
cyclopropyl	NC(=O)COC(=O)NCC1CC1	NC(=O)CO + O=C(O)NCC1CC1	1.7
isopropyl	CC(C)CNC(=O)OCC(N)=O	CC(C)CNC(=O)O + NC(=O)CO	1.7
formyl	NC(=O)COC(=O)NCC=O	NC(=O)CO + O=CCNC(=O)O	1.8
phenyl	NC(=O)COC(=O)NCc1ccccc1	NC(=O)CO + O=C(O)NCc1ccccc1	1.9
tert-butyl	CC(C)(C)CNC(=O)OCC(N)=O	CC(C)(C)CNC(=O)O + NC(=O)CO	2.0
vinyl	C=CCNC(=O)OCC(N)=O	C=CCNC(=O)O + NC(=O)CO	2.0
nitro	NC(=O)COC(=O)NC[N+](=O)[O-]	NC(=O)CO + O=C(O)NC[N+](=O)[O-]	2.3
carbamoyl	NC(=O)CNC(=O)OCC(N)=O	NC(=O)CNC(=O)O + NC(=O)CO	2.6

substituent	molecule	product	reaction enthalpy (kcal/mol)
methylsulfonyl	CC(C)CNC(=O)OCS(C)(=O)=O	CC(C)CNC(=O)O + CS(=O)(=O)CO	-0.1
fluoro	CC(C)CNC(=O)OCF	CC(C)CNC(=O)O + OCF	0.4
acetyl	CC(=O)COC(=O)NCC(C)C	CC(=O)CO + CC(C)CNC(=O)O	0.8
methoxy	COCOC(=O)NCC(C)C	CC(C)CNC(=O)O + COCO	0.8
formyl	CC(C)CNC(=O)OCC=O	CC(C)CNC(=O)O + O=CCO	0.9
bromo	CC(C)CNC(=O)OCBr	CC(C)CNC(=O)O + OCBr	1.0
nitro	CC(C)CNC(=O)OC[N+](=O)[O-]	CC(C)CNC(=O)O + O=[N+]([O-])CO	1.2
carbamoyl	CC(C)CNC(=O)OCC(N)=O	CC(C)CNC(=O)O + NC(=O)CO	1.7
trifluoromethyl	CC(C)CNC(=O)OCC(F)(F)F	CC(C)CNC(=O)O + OCC(F)(F)F	1.8
aminomethyl	CC(C)CNC(=O)OCCN	CC(C)CNC(=O)O + NCCO	1.9
ethynyl	C#CCOC(=O)NCC(C)C	C#CCO + CC(C)CNC(=O)O	2.5
acetamido	CC(=O)NCOC(=O)NCC(C)C	CC(=O)NCO + CC(C)CNC(=O)O	2.9
vinyl	C=CCOC(=O)NCC(C)C	C=CCO + CC(C)CNC(=O)O	3.0
dimethylamino	CC(C)CNC(=O)OCN(C)C	CC(C)CNC(=O)O + CN(C)CO	3.2
benzyl	CC(C)CNC(=O)OCCc1ccccc1	CC(C)CNC(=O)O + OCCc1ccccc1	3.3
ethyl	CCCOC(=O)NCC(C)C	CC(C)CNC(=O)O + CCCO	4.1
H	COC(=O)NCC(C)C	CC(C)CNC(=O)O + CO	4.1
tert-butyl	CC(C)CNC(=O)OCC(C)(C)C	CC(C)(C)CO + CC(C)CNC(=O)O	4.2
isopropyl	CC(C)CNC(=O)OCC(C)C	CC(C)CNC(=O)O + CC(C)CO	4.3
amino	CC(C)CNC(=O)OCN	CC(C)CNC(=O)O + NCO	4.7

**Proton affinity**

substituent	molecule	product	proton affinity (kcal/mol)
cyano	CC(N)CC#N	CC([NH3+])CC#N	211.3
trifluoromethyl	CC(N)CC(F)(F)F	CC([NH3+])CC(F)(F)F	214.7
chloro	CC(N)CCl	CC([NH3+])CCl	216.8
cyanomethyl	CC(N)CCC#N	CC([NH3+])CCC#N	220.2
H	CC(C)N	CC(C)[NH3+]	220.4
methyl	CCC(C)N	CCC(C)[NH3+]	221.9
methylsulfonyl	CC(N)CS(C)(=O)=O	CC([NH3+])CS(C)(=O)=O	223.1
isopropyl	CC(C)CC(C)N	CC(C)CC(C)[NH3+]	223.3
vinyl	C=CCC(C)N	C=CCC(C)[NH3+]	223.9
fluoromethyl	CC(N)CCF	CC([NH3+])CCF	224.1
trimethylsilyl	CC(N)C[Si](C)(C)C	CC([NH3+])C[Si](C)(C)C	224.7
methoxy	COCC(C)N	COCC(C)[NH3+]	225.1
acetoxy	CC(=O)OCC(C)N	CC(=O)OCC(C)[NH3+]	226.6
amino	CC(N)CN	CC([NH3+])CN	228.8
hydroxymethyl	CC(N)CCO	CC([NH3+])CCO	229.1
carboxymethyl	CC(N)CCC(=O)O	CC([NH3+])CCC(=O)O	231.4
methoxymethyl	COCCC(C)N	COCCC(C)[NH3+]	232.9
2-hydroxyethyl	CC(N)CCCO	CC([NH3+])CCCO	233.0